# Reaction thermochemistry, calculated (isolated molecules, 298.15 K, ±0.03 eV)

reaction                                                                                                     type                                           reaction enthalpy (eV)
CC#CCOC(=O)C=CCl + hydrogen bromide, Br -> CC#CCOC(=O)C(Br)CCl                                               addition of hydrogen bromide to the C=C bond   -0.590
CC#CCOC(=O)C=CCl + 1,3-butadiene, C=CC=C -> CC#CCOC(=O)C1CC=CCC1Cl                                           Diels-Alder reaction with 1,3-butadiene        -1.797
CC#CCOC(=O)C=CCl + water, O -> CC#CCOC(=O)CC(O)Cl                                                            addition of water to the C=C bond              -0.671
CC#CCOC(=O)C=CCl + hydrogen chloride, Cl -> CC#CCOC(=O)C(Cl)CCl                                              addition of hydrogen chloride to the C=C bond  -0.463
CC#CCOC(=O)C=COC + water, O -> CC#CCO + COC=CC(=O)O                                                          hydrolysis of the C(=O)-O bond                 0.142
CC#CCOC(=O)C=COC + methane, C -> methyl vinyl ether, C=COC + CC#CCOC(C)=O                                    exchange of groups with methane                0.284
CC#CCOC(=O)C=COC + 1,3-butadiene, C=CC=C -> CC#CCOC(=O)C1CC=CCC1OC                                           Diels-Alder reaction with 1,3-butadiene        -1.480
CC#CCOC(=O)C=COC + hydrogen, [H][H] -> CC=CCOC(=O)C=COC                                                      hydrogenation of the C#C bond to C=C           -1.775
CC(=O)CCOC(=O)C=CBr + hydrogen bromide, Br -> CC(=O)CCOC(=O)C(Br)CBr                                         addition of hydrogen bromide to the C=C bond   -0.681
CC(=O)CCOC(=O)C=CBr + hydrogen chloride, Cl -> CC(=O)CCOC(=O)CC(Cl)Br                                        addition of hydrogen chloride to the C=C bond  -0.545
CC(=O)CCOC(=O)C=CBr + hydrogen, [H][H] -> CC(O)CCOC(=O)C=CBr                                                 hydrogenation of the C=O bond                  -0.615
CC(=O)CCOC(=O)C=CBr + hydrogen, [H][H] -> CC(=O)CCOC(=O)CCBr                                                 hydrogenation of the C=C bond                  -1.356
CC(=O)CCOC(=O)C=Cc1ccc(C#N)cc1 + hydrogen, [H][H] -> CC(=O)CCOC(=O)CCc1ccc(C#N)cc1                           hydrogenation of the C=C bond                  -1.217
CC(=O)CCOC(=O)C=Cc1ccc(C#N)cc1 + water, O -> CC(=O)CCOC(=O)C(O)Cc1ccc(C#N)cc1                                addition of water to the C=C bond              -0.349
CC(=O)CCOC(=O)C=Cc1ccc(C#N)cc1 + 1,3-butadiene, C=CC=C -> CC(=O)CCOC(=O)C1CC=CCC1c1ccc(C#N)cc1               Diels-Alder reaction with 1,3-butadiene        -1.599
CC(=O)CCOC(=O)C=Cc1ccc(C#N)cc1 + chlorine, ClCl -> CC(=O)CCOC(=O)C=Cc1ccc(C#N)cc1Cl + hydrogen chloride, Cl  chlorination of the aromatic ring              -1.171